Conformers, calculated (isolated molecules, atoms numbered as in the SMILES, hydrogens last, from a machine-learned potential, ±0.1 kcal/mol):

**CCCOC(=O)CC(=O)OC**

conformer	shape	relative energy (kcal/mol)
1	C1-C2-C3-O4 59°; C2-C3-O4-C5 81°; C3-O4-C5-O6 5°; O4-C5-C7-C8 76°; C5-C7-C8-O9 6°	0.00
2	C1-C2-C3-O4 59°; C2-C3-O4-C5 81°; C3-O4-C5-O6 5°; O4-C5-C7-C8 80°; C5-C7-C8-O9 -2°	0.00
3	C1-C2-C3-O4 -65°; C2-C3-O4-C5 170°; C3-O4-C5-O6 4°; O4-C5-C7-C8 73°; C5-C7-C8-O9 9°	0.45
4	C1-C2-C3-O4 64°; C2-C3-O4-C5 -179°; C3-O4-C5-O6 0°; O4-C5-C7-C8 -175°; C5-C7-C8-O9 -101°	0.61
5	C1-C2-C3-O4 62°; C2-C3-O4-C5 177°; C3-O4-C5-O6 4°; O4-C5-C7-C8 76°; C5-C7-C8-O9 8°	0.63

**CCCOC(=O)CC(N)=O**

conformer	shape	relative energy (kcal/mol)
1	C1-C2-C3-O4 -64°; C2-C3-O4-C5 179°; C3-O4-C5-O6 -1°; O4-C5-C7-C8 147°; C5-C7-C8-N9 32°; hydrogen bond N9-H···O6 1.99 Å	0.00
2	C1-C2-C3-O4 179°; C2-C3-O4-C5 83°; C3-O4-C5-O6 2°; O4-C5-C7-C8 -149°; C5-C7-C8-N9 -31°; hydrogen bond N9-H···O6 1.99 Å	0.17
3	C1-C2-C3-O4 59°; C2-C3-O4-C5 83°; C3-O4-C5-O6 0°; O4-C5-C7-C8 145°; C5-C7-C8-N9 30°; hydrogen bond N9-H···O6 1.99 Å	0.21
4	C1-C2-C3-O4 -65°; C2-C3-O4-C5 105°; C3-O4-C5-O6 -1°; O4-C5-C7-C8 149°; C5-C7-C8-N9 29°; hydrogen bond N9-H···O6 1.99 Å	0.49
5	C1-C2-C3-O4 -65°; C2-C3-O4-C5 103°; C3-O4-C5-O6 2°; O4-C5-C7-C8 -148°; C5-C7-C8-N9 -34°; hydrogen bond N9-H···O6 1.99 Å	0.55

**CCCOC(=O)CC=O**

conformer	shape	relative energy (kcal/mol)
1	C1-C2-C3-O4 -60°; C2-C3-O4-C5 -81°; C3-O4-C5-O6 -4°; O4-C5-C7-C8 -80°; C5-C7-C8-O9 0°	0.00
2	C1-C2-C3-O4 64°; C2-C3-O4-C5 -180°; C3-O4-C5-O6 0°; O4-C5-C7-C8 175°; C5-C7-C8-O9 -138°	0.17
3	C1-C2-C3-O4 -178°; C2-C3-O4-C5 -84°; C3-O4-C5-O6 -1°; O4-C5-C7-C8 -175°; C5-C7-C8-O9 137°	0.22
4	C1-C2-C3-O4 -180°; C2-C3-O4-C5 -180°; C3-O4-C5-O6 0°; O4-C5-C7-C8 173°; C5-C7-C8-O9 -139°	0.26
5	C1-C2-C3-O4 60°; C2-C3-O4-C5 83°; C3-O4-C5-O6 1°; O4-C5-C7-C8 174°; C5-C7-C8-O9 -138°	0.31

**CCCOC(=O)CCC(C)=O**

conformer	shape	relative energy (kcal/mol)
1	C1-C2-C3-O4 59°; C2-C3-O4-C5 82°; C3-O4-C5-O6 3°; O4-C5-C7-C8 162°; C5-C7-C8-C9 -64°	0.00
2	C1-C2-C3-O4 -64°; C2-C3-O4-C5 -179°; C3-O4-C5-O6 -1°; O4-C5-C7-C8 -168°; C5-C7-C8-C9 65°	0.20
3	C1-C2-C3-O4 180°; C2-C3-O4-C5 -179°; C3-O4-C5-O6 -1°; O4-C5-C7-C8 -167°; C5-C7-C8-C9 65°	0.33
4	C1-C2-C3-O4 -61°; C2-C3-O4-C5 -84°; C3-O4-C5-O6 0°; O4-C5-C7-C8 167°; C5-C7-C8-C9 -65°	0.46
5	C1-C2-C3-O4 63°; C2-C3-O4-C5 -179°; C3-O4-C5-O6 0°; O4-C5-C7-C8 -180°; C5-C7-C8-C9 -180°	1.33

**CCCOC(=O)CCN**

conformer	shape	relative energy (kcal/mol)
1	C1-C2-C3-O4 62°; C2-C3-O4-C5 177°; C3-O4-C5-O6 0°; O4-C5-C7-C8 173°; C5-C7-C8-N9 -64°	0.00
2	C1-C2-C3-O4 60°; C2-C3-O4-C5 84°; C3-O4-C5-O6 2°; O4-C5-C7-C8 179°; C5-C7-C8-N9 -66°	0.10
3	C1-C2-C3-O4 -179°; C2-C3-O4-C5 178°; C3-O4-C5-O6 -1°; O4-C5-C7-C8 -179°; C5-C7-C8-N9 66°	0.11
4	C1-C2-C3-O4 -64°; C2-C3-O4-C5 104°; C3-O4-C5-O6 3°; O4-C5-C7-C8 178°; C5-C7-C8-N9 -65°	0.32
5	C1-C2-C3-O4 64°; C2-C3-O4-C5 180°; C3-O4-C5-O6 0°; O4-C5-C7-C8 -178°; C5-C7-C8-N9 65°	0.64

**CCCOC(=O)CF**

conformer	shape	relative energy (kcal/mol)
1	C1-C2-C3-O4 63°; C2-C3-O4-C5 -179°; C3-O4-C5-O6 0°; O4-C5-C7-F8 -1°	0.00
2	C1-C2-C3-O4 178°; C2-C3-O4-C5 84°; C3-O4-C5-O6 1°; O4-C5-C7-F8 -179°	0.08
3	C1-C2-C3-O4 -64°; C2-C3-O4-C5 179°; C3-O4-C5-O6 0°; O4-C5-C7-F8 -180°	0.09
4	C1-C2-C3-O4 -60°; C2-C3-O4-C5 -84°; C3-O4-C5-O6 -1°; O4-C5-C7-F8 179°	0.19
5	C1-C2-C3-O4 -180°; C2-C3-O4-C5 180°; C3-O4-C5-O6 0°; O4-C5-C7-F8 -1°	0.22